# Calculated bond dissociation enthalpy by substituent (isolated molecules, 298.15 K, from a machine-learned potential, ±0.03 eV)

substituent,molecule,product,bond dissociation enthalpy (eV)
H,c1ccc(C2CC2)cc1 (cyclopropylbenzene),[c]1ccccc1C1CC1 + [H],4.857
cyclobutyl,c1cc(C2CCC2)cc(C2CC2)c1,[c]1ccc(C2CCC2)cc1C1CC1 + [H],4.868
tert-butyl,CC(C)(C)c1cccc(C2CC2)c1,CC(C)(C)c1cc[c]c(C2CC2)c1 + [H],4.871
carboxy,O=C(O)c1cccc(C2CC2)c1,O=C(O)c1cc[c]c(C2CC2)c1 + [H],4.872
acetyl,CC(=O)c1cccc(C2CC2)c1,CC(=O)c1cc[c]c(C2CC2)c1 + [H],4.874
phenyl,c1ccc(-c2cccc(C3CC3)c2)cc1,[c]1ccc(-c2ccccc2)cc1C1CC1 + [H],4.874
carbamoyl,NC(=O)c1cccc(C2CC2)c1,NC(=O)c1cc[c]c(C2CC2)c1 + [H],4.879
methoxy,COc1cccc(C2CC2)c1,COc1cc[c]c(C2CC2)c1 + [H],4.902